Conformers (computed, isolated molecules, atoms numbered as in the SMILES, hydrogens last, machine-learned potential, ±0.004 eV)

O/C(=C/F)CCc1ccccc1

conformer	shape	energy above the lowest (eV)
1	H13-O1-C2-C3 144°; O1-C2-C5-C6 81°; C2-C5-C6-C7 -59°; C5-C6-C7-C8 -75°	0.000
2	H13-O1-C2-C3 140°; O1-C2-C5-C6 83°; C2-C5-C6-C7 -59°; C5-C6-C7-C8 97°	0.001
3	H13-O1-C2-C3 1°; O1-C2-C5-C6 62°; C2-C5-C6-C7 60°; C5-C6-C7-C8 76°	0.024
4	H13-O1-C2-C3 2°; O1-C2-C5-C6 68°; C2-C5-C6-C7 -179°; C5-C6-C7-C8 89°	0.035
5	H13-O1-C2-C3 149°; O1-C2-C5-C6 -68°; C2-C5-C6-C7 177°; C5-C6-C7-C8 82°	0.073

O/C(=C\F)CCc1ccccc1

conformer	shape	energy above the lowest (eV)
1	H13-O1-C2-C3 -1°; O1-C2-C5-C6 62°; C2-C5-C6-C7 63°; C5-C6-C7-C8 84°	0.000
2	H13-O1-C2-C3 -1°; O1-C2-C5-C6 61°; C2-C5-C6-C7 64°; C5-C6-C7-C8 88°	0.000
3	H13-O1-C2-C3 0°; O1-C2-C5-C6 -62°; C2-C5-C6-C7 -62°; C5-C6-C7-C8 -80°	0.001
4	H13-O1-C2-C3 0°; O1-C2-C5-C6 -62°; C2-C5-C6-C7 180°; C5-C6-C7-C8 92°	0.023
5	H13-O1-C2-C3 -1°; O1-C2-C5-C6 180°; C2-C5-C6-C7 180°; C5-C6-C7-C8 89°	0.058